## Geometry and vibrations, computed (isolated molecules, Å, at the energy minimum)

### CC(C)C[C@H]1Cc2oncc2[C@H](CCC[C@H]2CCCCCS2)C1, C20H33NOS

Vibrational wavenumbers, cm⁻¹: 15, 20, 26, 30, 41, 54, 72, 98, 113, 134, 153, 183, 205, 216, 232, 236, 238, 249, 258, 275, 279, 294, 313, 328, 369, 397, 402, 418, 439, 446, 450, 480, 485, 497, 563, 606, 630, 633, 643, 689, 695, 748, 777, 782, 829, 830, 847, 847, 865, 888, 894, 896, 903, 908, 931, 933, 951, 959, 966, 976, 982, 988, 1001, 1012, 1041, 1055, 1064, 1084, 1088, 1103, 1110, 1121, 1136, 1142, 1155, 1169, 1177, 1187, 1202, 1204, 1213, 1215, 1229, 1239, 1244, 1258, 1274, 1283, 1292, 1299, 1306, 1312, 1319, 1325, 1334, 1342, 1350, 1360, 1368, 1375, 1384, 1386, 1390, 1391, 1393, 1394, 1404, 1406, 1413, 1419, 1423, 1434, 1465, 1478, 1482, 1482, 1483, 1487, 1489, 1493, 1495, 1496, 1500, 1501, 1506, 1511, 1518, 1520, 1681, 2999, 3000, 3003, 3012, 3015, 3018, 3022, 3024, 3024, 3025, 3028, 3032, 3036, 3037, 3044, 3048, 3049, 3050, 3055, 3063, 3064, 3068, 3074, 3076, 3080, 3094, 3094, 3096, 3102, 3104, 3110, 3112, 3235
Zero-point energy: 315.8 kcal/mol
Entropy at 298.15 K (vibrations below 60 cm^-1 counted as 60): 672.8 J/(mol K)
Rotational constants (GHz): 0.597, 0.090, 0.084

56
C20H33NOS
C 6.4957 -0.5890 -0.1526
C 5.4194 -1.6686 -0.1641
C 5.8307 -2.8160 -1.0787
C 4.0832 -1.0472 -0.5735
C 2.8880 -1.9977 -0.6617
C 2.5423 -2.6358 0.6951
C 1.7932 -1.6387 1.4990
O 1.6397 -1.7786 2.8252
N 0.8755 -0.7028 3.2954
C 0.6136 0.0281 2.2419
C 1.1762 -0.5180 1.0545
C 1.1845 -0.0906 -0.3806
C -0.1602 0.4853 -0.8382
C -1.3594 -0.4322 -0.6355
C -2.6740 0.1710 -1.1209
C -3.0387 1.5402 -0.5452
C -4.3683 2.0128 -1.1323
C -5.0086 3.2461 -0.4887
C -6.0796 2.9050 0.5487
C -5.5814 2.3459 1.8768
C -4.6495 1.1436 1.7750
S -2.9652 1.5792 1.2739
C 1.6518 -1.2810 -1.2300
H 6.2210 0.2343 0.5069
H 6.6372 -0.1826 -1.1561
H 7.4518 -0.9892 0.1842
H 5.3288 -2.0556 0.8551
H 5.8629 -2.4813 -2.1180
H 6.8234 -3.1807 -0.8152
H 5.1429 -3.6586 -1.0187
H 4.2144 -0.5759 -1.5547
H 3.8529 -0.2404 0.1282
H 3.1398 -2.8037 -1.3536
H 3.4356 -2.9631 1.2268
H 1.9199 -3.5213 0.5442
H 0.0109 0.9136 2.3692
H 1.9193 0.7129 -0.4967
H -0.3254 1.4155 -0.2880
H -0.0789 0.7628 -1.8946
H -1.4506 -0.6778 0.4233
H -1.2047 -1.3738 -1.1659
H -3.4875 -0.5240 -0.8928
H -2.6499 0.2719 -2.2121
H -2.2716 2.2656 -0.8247
H -4.1833 2.2031 -2.1927
H -5.0806 1.1833 -1.1030
H -4.2384 3.8803 -0.0440
H -5.4863 3.8354 -1.2731
H -6.7711 2.1875 0.0958
H -6.6667 3.8006 0.7613
H -5.0598 3.1278 2.4323
H -6.4505 2.0577 2.4748
H -5.0421 0.3724 1.1106
H -4.5274 0.6846 2.7555
H 1.8665 -0.9347 -2.2438
H 0.8385 -2.0074 -1.3041

### CC(C)C[C@H]1Cc2oncc2[C@H](CCC[C@@H]2CCCCCS2)C1, C20H33NOS

Vibrational wavenumbers, cm⁻¹: 10, 20, 31, 50, 57, 59, 71, 106, 113, 152, 164, 186, 202, 211, 223, 233, 240, 254, 261, 273, 280, 296, 314, 322, 336, 389, 400, 403, 440, 446, 462, 488, 514, 517, 564, 625, 632, 637, 643, 695, 697, 747, 761, 775, 794, 824, 844, 846, 873, 896, 902, 905, 916, 924, 929, 933, 950, 958, 965, 970, 982, 996, 999, 1022, 1032, 1061, 1069, 1081, 1092, 1103, 1107, 1123, 1134, 1147, 1160, 1169, 1178, 1188, 1191, 1202, 1205, 1220, 1234, 1242, 1246, 1255, 1269, 1273, 1295, 1298, 1302, 1313, 1323, 1330, 1336, 1342, 1347, 1354, 1364, 1378, 1381, 1383, 1387, 1394, 1396, 1398, 1401, 1406, 1412, 1417, 1423, 1436, 1467, 1475, 1482, 1484, 1487, 1488, 1490, 1493, 1496, 1500, 1502, 1502, 1502, 1511, 1517, 1520, 1680, 2996, 3005, 3006, 3011, 3015, 3018, 3019, 3020, 3021, 3025, 3028, 3034, 3036, 3039, 3042, 3046, 3047, 3054, 3056, 3061, 3064, 3069, 3073, 3082, 3083, 3085, 3097, 3097, 3102, 3104, 3109, 3111, 3236
Zero-point energy: 315.9 kcal/mol
Entropy at 298.15 K (vibrations below 60 cm^-1 counted as 60): 672.4 J/(mol K)
Rotational constants (GHz): 0.345, 0.111, 0.092

56
C20H33NOS
C 3.7273 -2.7598 1.5081
C 3.6639 -2.2050 0.0900
C 4.5349 -3.0352 -0.8453
C 4.0944 -0.7401 0.0293
C 3.2891 0.2304 0.8965
C 3.7936 1.6698 0.6880
C 3.2089 2.1871 -0.5740
O 3.7107 3.2691 -1.1907
N 2.9607 3.5048 -2.3475
C 2.0540 2.5610 -2.3738
C 2.1565 1.6821 -1.2612
C 1.3969 0.4683 -0.8237
C -0.1185 0.6024 -1.0133
C -0.7503 1.7907 -0.2995
C -2.2342 1.9578 -0.6131
C -3.1216 0.7494 -0.3098
C -4.5602 1.0509 -0.7154
C -5.6042 -0.0421 -0.4829
C -5.9810 -0.2515 0.9882
C -5.1871 -1.3340 1.7157
C -3.6882 -1.3274 1.4352
S -2.9072 0.3038 1.4426
C 1.7777 0.1659 0.6325
H 3.4683 -3.8185 1.5206
H 3.0447 -2.2428 2.1821
H 4.7377 -2.6587 1.9105
H 2.6299 -2.2792 -0.2609
H 4.2253 -4.0802 -0.8480
H 5.5788 -2.9958 -0.5279
H 4.4824 -2.6618 -1.8681
H 4.0616 -0.4045 -1.0118
H 5.1449 -0.6799 0.3344
H 3.4551 -0.0251 1.9451
H 4.8835 1.6973 0.6411
H 3.4882 2.3067 1.5214
H 1.3546 2.5490 -3.1946
H 1.7180 -0.3789 -1.4401
H -0.3345 0.6740 -2.0848
H -0.5812 -0.3236 -0.6620
H -0.6222 1.6849 0.7778
H -0.2321 2.7079 -0.5890
H -2.6243 2.8177 -0.0621
H -2.3570 2.1894 -1.6756
H -2.7672 -0.1138 -0.8811
H -4.8836 1.9572 -0.1956
H -4.5392 1.2925 -1.7832
H -6.5001 0.2507 -1.0325
H -5.2728 -0.9838 -0.9312
H -5.8569 0.6964 1.5141
H -7.0390 -0.5084 1.0610
H -5.3523 -1.2281 2.7891
H -5.5687 -2.3202 1.4358
H -3.1625 -1.9213 2.1819
H -3.4692 -1.7733 0.4640
H 1.2881 0.8910 1.2868
H 1.3860 -0.8154 0.9071

### CC(C)C[C@H]1Cc2oncc2[C@@H](CCC[C@@H]2CCCCCS2)C1, C20H33NOS

Vibrational wavenumbers, cm⁻¹: 11, 20, 29, 47, 56, 64, 82, 92, 106, 124, 127, 146, 183, 194, 219, 232, 235, 254, 255, 266, 281, 294, 301, 320, 331, 391, 397, 402, 419, 435, 450, 497, 510, 515, 557, 618, 631, 635, 641, 692, 705, 748, 768, 777, 789, 828, 844, 850, 880, 886, 894, 898, 913, 921, 925, 932, 948, 962, 974, 981, 982, 994, 1009, 1026, 1052, 1067, 1071, 1080, 1098, 1104, 1112, 1126, 1144, 1153, 1169, 1170, 1179, 1187, 1198, 1205, 1214, 1218, 1229, 1239, 1245, 1252, 1261, 1285, 1294, 1299, 1304, 1313, 1320, 1321, 1331, 1340, 1342, 1357, 1362, 1367, 1375, 1380, 1388, 1391, 1395, 1398, 1407, 1408, 1408, 1413, 1423, 1433, 1466, 1480, 1481, 1482, 1487, 1489, 1491, 1494, 1495, 1501, 1504, 1511, 1512, 1512, 1518, 1519, 1681, 2996, 2999, 3003, 3012, 3013, 3019, 3021, 3022, 3025, 3025, 3027, 3028, 3029, 3032, 3037, 3042, 3048, 3048, 3048, 3056, 3061, 3072, 3073, 3082, 3086, 3091, 3093, 3097, 3097, 3102, 3110, 3112, 3237
Zero-point energy: 315.6 kcal/mol
Entropy at 298.15 K (vibrations below 60 cm^-1 counted as 60): 682.0 J/(mol K)
Rotational constants (GHz): 0.367, 0.095, 0.081

56
C20H33NOS
C 4.5175 2.5841 3.7841
C 3.6800 3.1388 2.6381
C 3.1846 4.5402 2.9750
C 2.5251 2.1843 2.3357
C 1.6067 2.5877 1.1864
C 2.3940 2.7920 -0.1167
C 1.4272 2.8706 -1.2383
O 1.7908 3.3299 -2.4465
N 0.6737 3.2915 -3.2867
C -0.3005 2.8193 -2.5508
C 0.1176 2.5266 -1.2240
C -0.5714 1.9783 -0.0124
C -1.5666 0.8609 -0.3399
C -0.9809 -0.3400 -1.0719
C -2.0378 -1.3989 -1.3499
C -1.4799 -2.6432 -2.0429
C -2.5669 -3.4769 -2.7312
C -3.7139 -3.9408 -1.8258
C -3.5705 -5.3427 -1.2318
C -2.2016 -5.6897 -0.6401
C -1.5015 -4.5417 0.0855
S -0.3702 -3.5892 -0.9581
C 0.5067 1.5402 0.9864
H 3.9164 2.5117 4.6926
H 5.3696 3.2289 3.9977
H 4.8950 1.5879 3.5522
H 4.3211 3.2022 1.7538
H 2.4997 4.5052 3.8252
H 4.0168 5.1904 3.2442
H 2.6587 5.0032 2.1405
H 1.9220 2.0762 3.2438
H 2.9344 1.1918 2.1175
H 1.1196 3.5368 1.4334
H 3.0810 1.9542 -0.2729
H 2.9983 3.6989 -0.0777
H -1.2715 2.7030 -3.0052
H -1.1434 2.7879 0.4547
H -2.3806 1.2806 -0.9393
H -2.0210 0.5241 0.5968
H -0.1824 -0.7938 -0.4837
H -0.5332 -0.0175 -2.0162
H -2.5165 -1.6799 -0.4082
H -2.8246 -0.9721 -1.9823
H -0.7885 -2.3093 -2.8224
H -2.9799 -2.8419 -3.5195
H -2.1074 -4.3328 -3.2295
H -4.6439 -3.9207 -2.3960
H -3.8530 -3.2174 -1.0213
H -4.3345 -5.4557 -0.4592
H -3.8057 -6.0825 -1.9999
H -1.5319 -6.0444 -1.4241
H -2.3318 -6.5225 0.0542
H -2.2112 -3.8752 0.5791
H -0.8429 -4.9310 0.8618
H 0.0359 1.3187 1.9472
H 0.9734 0.6138 0.6388

### CC(C)CCC1(S(N)(=O)=O)CCCC1, C10H21NO2S

Vibrational wavenumbers, cm⁻¹: 31, 60, 70, 82, 100, 152, 188, 201, 217, 227, 240, 254, 265, 298, 329, 342, 388, 398, 412, 428, 463, 518, 530, 576, 600, 654, 710, 777, 813, 839, 850, 879, 892, 927, 930, 934, 953, 973, 978, 1000, 1042, 1068, 1075, 1083, 1088, 1113, 1160, 1178, 1197, 1204, 1218, 1239, 1261, 1270, 1282, 1301, 1327, 1343, 1353, 1356, 1358, 1371, 1381, 1390, 1407, 1407, 1423, 1482, 1491, 1495, 1497, 1498, 1501, 1507, 1512, 1518, 1520, 1593, 3012, 3019, 3025, 3029, 3041, 3046, 3058, 3059, 3066, 3066, 3093, 3097, 3102, 3104, 3109, 3110, 3118, 3119, 3122, 3538, 3649
Zero-point energy: 195.2 kcal/mol
Entropy at 298.15 K (vibrations below 60 cm^-1 counted as 60): 522.9 J/(mol K)
Rotational constants (GHz): 0.902, 0.401, 0.325

35
C10H21NO2S
C -1.3855 -3.0683 -0.3901
C -0.9615 -2.3691 0.8962
C -2.0280 -2.5487 1.9694
C -0.6868 -0.8805 0.6809
C 0.4470 -0.6114 -0.3036
C 0.8502 0.8639 -0.4074
S 2.0746 1.0159 -1.7073
N 1.2294 0.6364 -3.0752
O 2.4507 2.3943 -1.8077
O 3.0655 0.0003 -1.5198
C 1.5146 1.4101 0.8862
C 0.8638 2.7708 1.1346
C -0.5556 2.5807 0.6063
C -0.3309 1.8206 -0.7022
H -0.6069 -3.0377 -1.1505
H -2.2795 -2.5940 -0.8015
H -1.6216 -4.1151 -0.1997
H -0.0345 -2.8317 1.2504
H -1.7360 -2.0680 2.9032
H -2.9716 -2.1051 1.6445
H -2.2089 -3.6039 2.1731
H -1.6092 -0.4041 0.3345
H -0.4539 -0.4346 1.6508
H 0.1485 -0.9570 -1.2951
H 1.3270 -1.1884 -0.0116
H 1.1971 1.4252 -3.7045
H 1.6158 -0.1861 -3.5155
H 2.5990 1.4620 0.8045
H 1.2876 0.7254 1.7035
H 1.3758 3.5324 0.5457
H 0.9006 3.0658 2.1819
H -1.1349 1.9718 1.3033
H -1.0899 3.5170 0.4550
H -0.0482 2.5346 -1.4756
H -1.2040 1.2766 -1.0564

### CC(C)CCN[C@]1(Cl)OC[C@@H]1O, C8H16ClNO2

Vibrational wavenumbers, cm⁻¹: 25, 42, 72, 77, 117, 136, 163, 205, 230, 245, 260, 311, 333, 384, 392, 431, 452, 455, 501, 602, 639, 775, 791, 837, 840, 895, 931, 952, 965, 974, 1001, 1006, 1053, 1064, 1101, 1113, 1159, 1169, 1175, 1202, 1207, 1251, 1257, 1277, 1304, 1316, 1328, 1350, 1372, 1381, 1408, 1417, 1427, 1457, 1485, 1488, 1497, 1503, 1512, 1519, 1520, 1530, 3004, 3010, 3014, 3028, 3031, 3057, 3063, 3100, 3105, 3111, 3114, 3122, 3134, 3156, 3510, 3767
Zero-point energy: 151.8 kcal/mol
Entropy at 298.15 K (vibrations below 60 cm^-1 counted as 60): 491.8 J/(mol K)
Rotational constants (GHz): 1.355, 0.361, 0.342

28
C8H16ClNO2
C -2.1613 -1.9933 0.9222
C -0.6692 -2.3008 0.9813
C -0.4094 -3.7416 0.5599
C 0.1437 -1.3458 0.1105
C 0.0217 0.1090 0.5246
N 0.9388 0.9292 -0.2686
C 0.8936 2.3158 0.0005
Cl 1.5045 2.7284 1.6698
O -0.3887 2.8621 -0.1854
C 0.0226 3.5240 -1.4127
C 1.4927 3.1749 -1.1299
O 2.2317 2.5158 -2.1047
H -2.7260 -2.7111 1.5163
H -2.3913 -0.9977 1.2985
H -2.5197 -2.0562 -0.1074
H -0.3337 -2.1797 2.0164
H -0.9425 -4.4406 1.2037
H -0.7499 -3.9048 -0.4643
H 0.6526 -3.9830 0.6029
H -0.1642 -1.4529 -0.9336
H 1.1975 -1.6388 0.1591
H 0.2281 0.2121 1.5960
H -0.9819 0.4871 0.3441
H 1.8928 0.6050 -0.1549
H -0.3782 3.0131 -2.2879
H -0.2573 4.5740 -1.4099
H 2.0798 4.0087 -0.7626
H 1.7734 1.6867 -2.2840

### CC(C)CCO[C@H]1[C@H]2S[C@H]2N[C@H]1OC(=O)[C@]12CCN[C@H]1SNC2, C15H25N3O3S2

Vibrational wavenumbers, cm⁻¹: 9, 26, 29, 32, 56, 65, 70, 96, 103, 123, 134, 171, 185, 197, 217, 232, 258, 261, 268, 295, 305, 344, 348, 358, 389, 398, 429, 442, 455, 468, 476, 518, 558, 568, 586, 620, 640, 677, 718, 726, 763, 781, 783, 786, 813, 833, 848, 864, 876, 891, 919, 931, 940, 958, 969, 972, 973, 996, 998, 1004, 1018, 1035, 1036, 1059, 1077, 1084, 1095, 1099, 1108, 1139, 1141, 1157, 1161, 1166, 1198, 1204, 1205, 1210, 1224, 1252, 1256, 1266, 1277, 1295, 1301, 1308, 1317, 1328, 1338, 1344, 1358, 1370, 1382, 1386, 1389, 1404, 1408, 1410, 1422, 1423, 1428, 1437, 1461, 1488, 1488, 1494, 1497, 1503, 1512, 1518, 1520, 1530, 1772, 3011, 3012, 3020, 3020, 3026, 3029, 3037, 3051, 3056, 3062, 3072, 3098, 3098, 3103, 3109, 3111, 3119, 3121, 3130, 3134, 3184, 3211, 3473, 3550, 3586
Zero-point energy: 255.1 kcal/mol
Entropy at 298.15 K (vibrations below 60 cm^-1 counted as 60): 665.2 J/(mol K)
Rotational constants (GHz): 0.304, 0.147, 0.115

48
C15H25N3O3S2
C 2.1404 3.5810 1.8969
C 2.6879 3.2659 0.5086
C 4.1299 3.7424 0.3891
C 2.5986 1.7752 0.1853
C 1.1771 1.2448 0.1800
O 1.1235 -0.1278 -0.2142
C 1.1564 -0.3251 -1.5972
C 1.9332 -1.5603 -1.9999
S 1.2780 -3.1746 -1.4939
C 1.1602 -2.2078 -3.0703
N 0.0112 -1.4142 -3.3346
C -0.2444 -0.5326 -2.2355
O -1.1411 -1.1488 -1.2920
C -1.8265 -0.2990 -0.5030
O -1.7883 0.9014 -0.6208
C -2.5873 -1.0272 0.5786
C -1.5623 -1.5883 1.6035
C -1.5469 -3.0852 1.3374
N -2.9532 -3.3273 1.0219
C -3.3415 -2.2940 0.0723
S -5.1004 -1.8784 0.1968
N -4.8362 -0.8737 1.5563
C -3.6460 -0.0940 1.2149
H 2.2671 4.6381 2.1295
H 1.0801 3.3482 1.9851
H 2.6772 3.0055 2.6541
H 2.0856 3.8066 -0.2290
H 4.5335 3.5408 -0.6033
H 4.7605 3.2306 1.1186
H 4.2057 4.8134 0.5754
H 3.1862 1.2050 0.9101
H 3.0504 1.5990 -0.7952
H 0.5291 1.8445 -0.4648
H 0.7492 1.2686 1.1804
H 1.6219 0.5295 -2.1009
H 3.0106 -1.4920 -2.0447
H 1.6263 -2.6784 -3.9215
H -0.8020 -1.9065 -3.6715
H -0.7048 0.3946 -2.5617
H -0.5798 -1.1315 1.4971
H -1.9363 -1.3980 2.6098
H -1.2464 -3.6631 2.2099
H -0.8716 -3.3108 0.5061
H -3.1316 -4.2529 0.6576
H -3.0995 -2.5275 -0.9667
H -4.6354 -1.4829 2.3444
H -3.9390 0.6667 0.4955
H -3.2592 0.4000 2.1054